## Bond lengths and angles (computed, gas phase, atoms numbered as in the SMILES, hydrogens last)

### CCC(=O)Nc1cccc([N+](=O)[O-])c1

bond	length (Å)
C1-C2	1.517
C2-C3	1.517
C3=O4	1.213
C3-N5	1.375
N5-C6	1.400
C6:C7	1.398
C7:C8	1.391
C8:C9	1.388
C9:C10	1.385
C10-N11	1.469
N11=O12	1.221
N11-O13	1.223
C10:C14	1.382
C14:C6	1.395

angle	value (degrees)
C1-C2-C3	112.2
C2-C3-O4	123.2
C2-C3-N5	113.1
O4-C3-N5	123.7
C3-N5-C6	128.7
N5-C6-C7	123.6
N5-C6-C14	116.8
C7-C6-C14	119.6
C6-C7-C8	119.6
C7-C8-C9	121.7
C8-C9-C10	117.3
C9-C10-N11	119.1
C9-C10-C14	122.8
N11-C10-C14	118.1

### CCCC(=O)Nc1cccc(-c2ccccc2)c1

bond	length (Å)
C1-C2	1.522
C2-C3	1.523
C3-C4	1.518
C4=O5	1.216
C4-N6	1.369
N6-C7	1.406
C7:C8	1.397
C8:C9	1.386
C9:C10	1.390
C10:C11	1.395
C11-C12	1.480
C12:C13	1.397
C13:C14	1.389
C14:C15	1.391
C15:C16	1.391
C16:C17	1.390
C11:C18	1.398
C18:C7	1.393
C17:C12	1.397

angle	value (degrees)
C1-C2-C3	112.3
C2-C3-C4	111.4
C3-C4-O5	121.8
C3-C4-N6	114.3
O5-C4-N6	123.9
C4-N6-C7	128.8
N6-C7-C8	117.0
N6-C7-C18	123.1
C8-C7-C18	119.9
C7-C8-C9	120.0
C8-C9-C10	120.4
C9-C10-C11	120.0
C10-C11-C12	120.6
C10-C11-C18	119.7

### CCCC(=O)Nc1cccc(C#N)c1

bond	length (Å)
C1-C2	1.522
C2-C3	1.523
C3-C4	1.516
C4=O5	1.215
C4-N6	1.373
N6-C7	1.402
C7:C8	1.397
C8:C9	1.391
C9:C10	1.386
C10:C11	1.395
C11-C12	1.435
C12#N13	1.158
C11:C14	1.392
C14:C7	1.395

angle	value (degrees)
C1-C2-C3	112.2
C2-C3-C4	111.5
C3-C4-O5	122.3
C3-C4-N6	114.1
O5-C4-N6	123.6
C4-N6-C7	128.6
N6-C7-C8	123.5
N6-C7-C14	116.9
C8-C7-C14	119.6
C7-C8-C9	119.4
C8-C9-C10	121.5
C9-C10-C11	118.6
C10-C11-C12	120.1
C10-C11-C14	120.7

### CCCC(=O)Nc1cccc(C(C)=O)c1

bond	length (Å)
C1-C2	1.522
C2-C3	1.526
C3-C4	1.515
C4=O5	1.216
C4-N6	1.370
N6-C7	1.404
C7:C8	1.398
C8:C9	1.390
C9:C10	1.389
C10:C11	1.395
C11-C12	1.495
C12-C13	1.507
C12=O14	1.215
C11:C15	1.391
C15:C7	1.392

angle	value (degrees)
C1-C2-C3	112.1
C2-C3-C4	110.6
C3-C4-O5	121.6
C3-C4-N6	114.6
O5-C4-N6	123.8
C4-N6-C7	128.8
N6-C7-C8	123.4
N6-C7-C15	116.9
C8-C7-C15	119.6
C7-C8-C9	119.2
C8-C9-C10	121.3
C9-C10-C11	119.4
C10-C11-C12	122.5
C10-C11-C15	119.6

### CCCC(=O)Nc1cccc(CC)c1

bond	length (Å)
C1-C2	1.522
C2-C3	1.523
C3-C4	1.518
C4=O5	1.217
C4-N6	1.368
N6-C7	1.407
C7:C8	1.398
C8:C9	1.385
C9:C10	1.392
C10:C11	1.391
C11-C12	1.505
C12-C13	1.528
C11:C14	1.397
C14:C7	1.393

angle	value (degrees)
C1-C2-C3	112.2
C2-C3-C4	111.4
C3-C4-O5	121.8
C3-C4-N6	114.2
O5-C4-N6	124.0
C4-N6-C7	128.9
N6-C7-C8	116.9
N6-C7-C14	123.3
C8-C7-C14	119.8
C7-C8-C9	120.0
C8-C9-C10	120.3
C9-C10-C11	120.1
C10-C11-C12	121.0
C10-C11-C14	119.7

### CCCC(=O)Nc1cccc(CN)c1

bond	length (Å)
C1-C2	1.522
C2-C3	1.522
C3-C4	1.520
C4=O5	1.216
C4-N6	1.368
N6-C7	1.407
C7:C8	1.394
C8:C9	1.391
C9:C10	1.388
C10:C11	1.395
C11-C12	1.509
C12-N13	1.461
C11:C14	1.388
C14:C7	1.397

angle	value (degrees)
C1-C2-C3	112.3
C2-C3-C4	111.9
C3-C4-O5	122.1
C3-C4-N6	113.9
O5-C4-N6	124.0
C4-N6-C7	129.0
N6-C7-C8	123.4
N6-C7-C14	116.5
C8-C7-C14	120.1
C7-C8-C9	118.6
C8-C9-C10	121.4
C9-C10-C11	120.0
C10-C11-C12	120.2
C10-C11-C14	119.0